Calculated reaction enthalpies from bond strengths (isolated molecules, 298.15 K, bond dissociation enthalpies in kcal/mol, machine-learned potential, ±0.5 kcal/mol):

CC(O)CCC1CC1 + methane, C -> CC(O)CC(C)C1CC1 + hydrogen, [H][H]
Broken: C-H in CC(O)CCC1CC1 97.0, C-H in methane, C 104.7
Formed: C-C in CC(O)CC(C)C1CC1 86.6, H-H in hydrogen, [H][H] 104.1
ΔH = 201.7 - 190.7 = 11.0 kcal/mol